Computed conformers (gas phase, atoms numbered as in the SMILES, hydrogens last, ±0.1 kcal/mol)

**C=C(C[P@](C)c1c(Cl)nc(Cl)c(Cl)c1/C=N/O)C(N)=O**

conformer,shape,ΔE (kcal/mol)
1,C1-C2-C3-P4 -98°; C2-C3-P4-C5 61°; C3-P4-C6-C7 -82°; C12-C14-C15-N16 86°; C15-N16-O17-H29 179°; hydrogen bond N19-H···N16 2.19 Å,0.00
2,C1-C2-C3-P4 91°; C2-C3-P4-C5 172°; C3-P4-C6-C7 68°; C12-C14-C15-N16 -70°; C15-N16-O17-H29 -178°; hydrogen bond N19-H···N16 2.25 Å,0.07
3,C1-C2-C3-P4 -101°; C2-C3-P4-C5 176°; C3-P4-C6-C7 61°; C12-C14-C15-N16 -63°; C15-N16-O17-H29 -174°,0.96
4,C1-C2-C3-P4 93°; C2-C3-P4-C5 60°; C3-P4-C6-C7 -78°; C12-C14-C15-N16 78°; C15-N16-O17-H29 174°,1.62
5,C1-C2-C3-P4 96°; C2-C3-P4-C5 -178°; C3-P4-C6-C7 -136°; C12-C14-C15-N16 -108°; C15-N16-O17-H29 -176°,2.39

**Cc1ccc(C#CC(C)(C)C)c(OC(F)(F)F)c1**

conformer,shape,ΔE (kcal/mol)
1,C5-C12-O13-C14 -101°; C12-O13-C14-F15 173°,0.00
2,C5-C12-O13-C14 100°; C12-O13-C14-F15 -173°,0.02
3,C5-C12-O13-C14 -100°; C12-O13-C14-F15 53°,0.02
4,C5-C12-O13-C14 -100°; C12-O13-C14-F15 -67°,0.04
5,C5-C12-O13-C14 -179°; C12-O13-C14-F15 -61°,0.81

**CC(C)[C@H]1CCC=C[C@H]1CCO**

conformer,shape,ΔE (kcal/mol)
1,C1-C2-C4-C5 -177°; C8-C9-C10-C11 -59°; C9-C10-C11-O12 -58°; C10-C11-O12-H32 -66°,0.00
2,C1-C2-C4-C5 -176°; C8-C9-C10-C11 -57°; C9-C10-C11-O12 -62°; C10-C11-O12-H32 68°,0.15
3,C1-C2-C4-C5 61°; C8-C9-C10-C11 -59°; C9-C10-C11-O12 -175°; C10-C11-O12-H32 -177°,0.34
4,C1-C2-C4-C5 -175°; C8-C9-C10-C11 -69°; C9-C10-C11-O12 65°; C10-C11-O12-H32 50°,1.07
5,C1-C2-C4-C5 87°; C8-C9-C10-C11 -55°; C9-C10-C11-O12 -173°; C10-C11-O12-H32 -177°,1.83

**CN(C)[C@@H]1CC[C@@H](NC(=O)N(C=O)c2cnc(N)nn2)CC1**

conformer,shape,ΔE (kcal/mol)
1,C1-N2-C4-C5 54°; C6-C7-N8-C9 -81°; C7-N8-C9-O10 -4°; N8-C9-N11-C12 -6°; C9-N11-C12-O13 2°; N2 on C4 equatorial; N8 on C7 equatorial; hydrogen bond N8-H···O13 1.85 Å,0.00
2,C1-N2-C4-C5 -164°; C6-C7-N8-C9 -160°; C7-N8-C9-O10 -1°; N8-C9-N11-C12 -3°; C9-N11-C12-O13 1°; N2 on C4 equatorial; N8 on C7 equatorial; hydrogen bond N8-H···O13 1.85 Å,0.16
3,C1-N2-C4-C5 -58°; C6-C7-N8-C9 -156°; C7-N8-C9-O10 0°; N8-C9-N11-C12 0°; C9-N11-C12-O13 1°; N2 on C4 equatorial; N8 on C7 equatorial; hydrogen bond N8-H···O13 1.85 Å,0.19
4,C1-N2-C4-C5 72°; C6-C7-N8-C9 -155°; C7-N8-C9-O10 3°; N8-C9-N11-C12 166°; C9-N11-C12-O13 180°; N2 on C4 equatorial; N8 on C7 equatorial; hydrogen bond N8-H···N20 1.97 Å,1.26
5,C1-N2-C4-C5 66°; C6-C7-N8-C9 -162°; C7-N8-C9-O10 -2°; N8-C9-N11-C12 -4°; C9-N11-C12-O13 2°; hydrogen bond N8-H···O13 1.85 Å,5.88

**CCc1cc(C)cc(/C(=N\O)[C@H](Oc2cn[nH]c2)SC)c1NO**

conformer,shape,ΔE (kcal/mol)
1,C1-C2-C3-C4 -100°; C7-C8-C9-N10 -57°; C9-N10-O11-H34 -177°; C8-C9-C12-O13 -113°; C9-C12-O13-C14 159°,0.00
2,C1-C2-C3-C4 -97°; C7-C8-C9-N10 115°; C9-N10-O11-H34 -179°; C8-C9-C12-O13 71°; C9-C12-O13-C14 175°,0.17
3,C1-C2-C3-C4 3°; C7-C8-C9-N10 -57°; C9-N10-O11-H34 -178°; C8-C9-C12-O13 -113°; C9-C12-O13-C14 159°,0.20
4,C1-C2-C3-C4 -79°; C7-C8-C9-N10 -89°; C9-N10-O11-H34 -179°; C8-C9-C12-O13 48°; C9-C12-O13-C14 147°,0.41
5,C1-C2-C3-C4 5°; C7-C8-C9-N10 -120°; C9-N10-O11-H34 173°; C8-C9-C12-O13 23°; C9-C12-O13-C14 73°; hydrogen bond O23-H···O11 2.03 Å,1.81